One bond to hydrogen stretched or pressed, calculated positions (pm) and forces (nN, ±0.014). Atoms in the order of the SMILES, hydrogens last

| molecule | bond | relaxed length (pm) | length (pm) | force on H, away from its neighbour (nN) | energy above the relaxed shape (zJ) |
| --- | --- | --- | --- | --- | --- |
| c1coc([C@@H]2CC[C@H]2C2CC2)c1 | C11–H25 | 108.1 | 99.4 | 6.215 | 25 |
| CO[C@@](O)(CO)CCC(C)=O | O4–H15 | 96.4 | 115.7 | -8.079 | 97 |

**c1coc([C@@H]2CC[C@H]2C2CC2)c1**

| atom | x (pm) | y (pm) | z (pm) | Fx (nN) | Fy (nN) | Fz (nN) |
| --- | --- | --- | --- | --- | --- | --- |
| C1 | -261.9 | 250.8 | -11.7 | -0.007 | -0.025 | 0.032 |
| C2 | -294.7 | 146.3 | 67.9 | 0.022 | -0.011 | -0.025 |
| O3 | -214.9 | 39.1 | 41.4 | -0.039 | 0.017 | 0.046 |
| C4 | -128.9 | 76.7 | -57.8 | 0.024 | 0.031 | -0.051 |
| C5 | -30.5 | -24.1 | -101.6 | -0.008 | -0.020 | 0.026 |
| C6 | -77.2 | -166.1 | -142.2 | 0.003 | -0.015 | 0.044 |
| C7 | 51.9 | -221.5 | -78.1 | 0.002 | 0.033 | -0.003 |
| C8 | 60.9 | -91.3 | 4.6 | -0.033 | 0.015 | 0.006 |
| C9 | 193.6 | -29.7 | 34.0 | 0.126 | 0.000 | -0.034 |
| C10 | 260.7 | -57.3 | 165.6 | 0.046 | -0.028 | -0.054 |
| C11 | 202.0 | 78.4 | 138.2 | 5.132 | -1.398 | -2.818 |
| C12 | -153.7 | 205.3 | -93.7 | 0.026 | -0.027 | -0.010 |
| H13 | -308.6 | 347.6 | -11.8 | -0.012 | 0.019 | -0.006 |
| H14 | -368.5 | 132.0 | 144.6 | 0.000 | 0.000 | -0.006 |
| H15 | 31.2 | 19.4 | -180.4 | 0.000 | 0.012 | -0.007 |
| H16 | -95.1 | -184.8 | -247.7 | 0.003 | -0.005 | -0.037 |
| H17 | -165.1 | -194.8 | -84.7 | 0.001 | 0.008 | -0.006 |
| H18 | 133.1 | -226.1 | -150.8 | -0.007 | -0.003 | 0.006 |
| H19 | 46.5 | -315.9 | -24.4 | -0.008 | -0.007 | 0.002 |
| H20 | 3.7 | -102.6 | 97.1 | -0.003 | -0.006 | -0.014 |
| H21 | 259.0 | -18.8 | -51.8 | -0.013 | -0.018 | 0.024 |
| H22 | 368.2 | -66.6 | 167.4 | -0.014 | 0.006 | -0.018 |
| H23 | 208.5 | -121.5 | 235.0 | -0.016 | 0.007 | 0.012 |
| H24 | 270.1 | 160.4 | 121.5 | 0.053 | -0.064 | -0.050 |
| H25 | 117.6 | 102.7 | 184.8 | -5.276 | 1.488 | 2.928 |
| H26 | -100.8 | 260.7 | -169.4 | -0.008 | -0.006 | 0.013 |

**CO[C@@](O)(CO)CCC(C)=O**

| atom | x (pm) | y (pm) | z (pm) | Fx (nN) | Fy (nN) | Fz (nN) |
| --- | --- | --- | --- | --- | --- | --- |
| C1 | 245.0 | 109.3 | -127.0 | 0.033 | 0.022 | -0.029 |
| O2 | 197.1 | 6.0 | -42.7 | 0.006 | -0.042 | 0.011 |
| C3 | 83.0 | -61.1 | -88.6 | -0.217 | -0.354 | -0.233 |
| O4 | 107.9 | -112.6 | -217.7 | -3.865 | -6.575 | -0.801 |
| C5 | 65.7 | -177.5 | 8.1 | 0.104 | 0.045 | 0.130 |
| O6 | -36.5 | -264.3 | -35.8 | 0.041 | -0.090 | -0.069 |
| C7 | -38.7 | 31.3 | -97.2 | -0.007 | -0.013 | 0.072 |
| C8 | -74.5 | 101.1 | 33.1 | -0.014 | 0.022 | -0.012 |
| C9 | -168.4 | 24.3 | 123.3 | 0.035 | 0.081 | -0.003 |
| C10 | -204.1 | 90.2 | 253.8 | -0.015 | -0.015 | 0.036 |
| O11 | -214.3 | -84.1 | 93.2 | -0.024 | -0.078 | -0.005 |
| H12 | 342.4 | 137.3 | -88.1 | 0.000 | 0.001 | -0.001 |
| H13 | 255.4 | 74.4 | -229.6 | 0.002 | 0.009 | 0.007 |
| H14 | 179.8 | 196.9 | -124.7 | -0.011 | -0.003 | 0.001 |
| H15 | 47.3 | -210.9 | -224.6 | 4.047 | 6.946 | 0.958 |
| H16 | 159.2 | -233.2 | 8.0 | -0.037 | 0.030 | -0.019 |
| H17 | 47.7 | -140.7 | 109.3 | -0.037 | -0.029 | -0.002 |
| H18 | -119.9 | -224.5 | -8.1 | -0.066 | 0.042 | 0.000 |
| H19 | -123.4 | -27.7 | -132.5 | 0.015 | 0.002 | -0.002 |
| H20 | -17.9 | 104.7 | -174.7 | 0.004 | 0.010 | -0.024 |
| H21 | 15.6 | 124.9 | 90.5 | -0.001 | -0.004 | -0.002 |
| H22 | -122.8 | 197.2 | 13.7 | 0.002 | -0.009 | 0.011 |
| H23 | -248.5 | 188.1 | 235.5 | 0.010 | -0.009 | -0.007 |
| H24 | -113.7 | 106.5 | 312.5 | -0.008 | -0.002 | -0.013 |
| H25 | -273.4 | 27.7 | 309.2 | 0.005 | 0.017 | -0.006 |